**Reaction enthalpies from bond strengths, calculated (gas phase, 298.15 K, bond dissociation enthalpies in kJ/mol, from a machine-learned potential, ±1.9 kJ/mol)**

C#CC=CC#N + N (ammonia) → C#CC=CN + C#N (hydrogen cyanide); broken C-C in C#CC=CC#N 557.0, N-H in N (ammonia) 448.6; formed C-N in C#CC=CN 452.8, C-H in C#N (hydrogen cyanide) 528.3; ΔH 1005.6 - 981.1 = 24.5 kJ/mol

C#CC=CC(=O)OC + Br (hydrogen bromide) → C#CC=CBr + COC=O (methyl formate); broken C-C in C#CC=CC(=O)OC 450.0, Br-H in Br (hydrogen bromide) 364.7; formed C-Br in C#CC=CBr 342.2, C-H in COC=O (methyl formate) 415.9; ΔH 814.7 - 758.1 = 56.6 kJ/mol